# Calculated conformers (gas phase, atoms numbered as in the SMILES, hydrogens last, ±0.4 kJ/mol)

## N#C[C@H](CO)CCCO

conformer,shape,relative energy (kJ/mol)
1,C2-C3-C4-O5 179°; C3-C4-O5-H13 83°; C2-C3-C6-C7 60°; C3-C6-C7-C8 120°; C6-C7-C8-O9 -63°; hydrogen bond O5-H···O9 1.93 Å,0.0
2,C2-C3-C4-O5 60°; C3-C4-O5-H13 -67°; C2-C3-C6-C7 -56°; C3-C6-C7-C8 -55°; C6-C7-C8-O9 -51°,5.9
3,C2-C3-C4-O5 -67°; C3-C4-O5-H13 68°; C2-C3-C6-C7 177°; C3-C6-C7-C8 66°; C6-C7-C8-O9 -70°,6.0
4,C2-C3-C4-O5 170°; C3-C4-O5-H13 82°; C2-C3-C6-C7 -165°; C3-C6-C7-C8 -121°; C6-C7-C8-O9 63°; hydrogen bond O5-H···O9 1.87 Å,6.2
5,C2-C3-C4-O5 178°; C3-C4-O5-H13 -40°; C2-C3-C6-C7 -171°; C3-C6-C7-C8 58°; C6-C7-C8-O9 -74°; hydrogen bond O5-H···O9 1.97 Å,6.6

## NC(=O)N1CC[C@H](C=O)CC1=O

conformer,shape,relative energy (kJ/mol)
1,H13-N1-C2-O3 -2°; N1-C2-N4-C5 -180°; C6-C7-C8-O9 -114°; hydrogen bond N1-H···O12 1.84 Å,0.0
2,H13-N1-C2-O3 6°; N1-C2-N4-C5 -180°; C6-C7-C8-O9 -116°; hydrogen bond N1-H···O12 1.81 Å,0.9
3,H13-N1-C2-O3 1°; N1-C2-N4-C5 179°; C6-C7-C8-O9 1°; hydrogen bond N1-H···O12 1.85 Å,3.1
4,H13-N1-C2-O3 -4°; N1-C2-N4-C5 179°; C6-C7-C8-O9 117°; hydrogen bond N1-H···O12 1.82 Å,3.4
5,H13-N1-C2-O3 1°; N1-C2-N4-C5 -179°; C6-C7-C8-O9 -128°; hydrogen bond N1-H···O12 1.84 Å,5.8

## CC(C)(C)[C@]12CCCC[C@H]1C[C@@H](S)C2

conformer,shape,relative energy (kJ/mol)
1,C1-C2-C5-C6 -51°; C11-C12-S13-H36 59°,0.0
2,C1-C2-C5-C6 -68°; C11-C12-S13-H36 -62°; C2 on C5 axial; C14 on C5 equatorial; C11 on C10 axial,10.4
3,C1-C2-C5-C6 171°; C11-C12-S13-H36 62°; C2 on C5 axial; C14 on C5 equatorial; C11 on C10 axial,11.3
4,C1-C2-C5-C6 -68°; C11-C12-S13-H36 -179°; C2 on C5 axial; C14 on C5 equatorial; C11 on C10 axial,11.3
5,C1-C2-C5-C6 -169°; C11-C12-S13-H36 59°,16.8

## CC(C)(C)[C@]12CCCC[C@@H]1C[C@@H](S)C2

conformer,shape,relative energy (kJ/mol)
1,C1-C2-C5-C6 -154°; C11-C12-S13-H36 -68°; C2 on C5 axial; C14 on C5 equatorial; C11 on C10 equatorial,0.0
2,C1-C2-C5-C6 -37°; C11-C12-S13-H36 61°; C2 on C5 axial; C14 on C5 equatorial; C11 on C10 equatorial,2.1
3,C1-C2-C5-C6 -80°; C11-C12-S13-H36 -67°; C2 on C5 axial; C14 on C5 equatorial; C11 on C10 equatorial,4.4
4,C1-C2-C5-C6 -80°; C11-C12-S13-H36 176°; C2 on C5 axial; C14 on C5 equatorial; C11 on C10 equatorial,4.9
5,C1-C2-C5-C6 160°; C11-C12-S13-H36 62°; C2 on C5 axial; C14 on C5 equatorial; C11 on C10 equatorial,5.7

## C[S@](=O)/C=C\C(=O)OCc1cccs1

conformer,shape,relative energy (kJ/mol)
1,C1-S2-C4-C5 -86°; C4-C5-C6-O7 10°; C5-C6-O8-C9 -178°; C6-O8-C9-C10 81°; O8-C9-C10-C11 -96°,0.0
2,C1-S2-C4-C5 -87°; C4-C5-C6-O7 12°; C5-C6-O8-C9 -178°; C6-O8-C9-C10 83°; O8-C9-C10-C11 -96°,0.0
3,C1-S2-C4-C5 -87°; C4-C5-C6-O7 12°; C5-C6-O8-C9 177°; C6-O8-C9-C10 -83°; O8-C9-C10-C11 92°,0.2
4,C1-S2-C4-C5 -87°; C4-C5-C6-O7 11°; C5-C6-O8-C9 180°; C6-O8-C9-C10 178°; O8-C9-C10-C11 -107°,3.7

## CC(=O)N[N@]1C[C@H]1O

conformer,shape,relative energy (kJ/mol)
1,C1-C2-N4-N5 162°; C2-N4-N5-C6 137°; C6-C7-O8-H16 144°,0.0
2,C1-C2-N4-N5 -163°; C2-N4-N5-C6 -73°; C6-C7-O8-H16 42°,8.7
3,C1-C2-N4-N5 -25°; C2-N4-N5-C6 163°; C6-C7-O8-H16 44°,10.7
4,C1-C2-N4-N5 24°; C2-N4-N5-C6 -101°; C6-C7-O8-H16 47°,11.7
5,C1-C2-N4-N5 25°; C2-N4-N5-C6 -101°; C6-C7-O8-H16 -69°,19.8